## Enthalpies of isomers (calculated, isolated molecules, 298.15 K, machine-learned potential, ±1 kJ/mol)

### C13H19N3O2

| isomer | enthalpy above the lowest of these (kJ/mol) |
| --- | --- |
| O=C(O)[C@H](Cc1cccnn1)[C@@H]1CCCNCC1 | 0 |
| O=C(O)[C@H](Cc1cccnn1)[C@H]1CCCNCC1 | 4 |

### C6H12O4S

| isomer | enthalpy above the lowest of these (kJ/mol) |
| --- | --- |
| C=C[C@H](O)[C@H](O)CS(C)(=O)=O | 0 |
| C=C[C@H](O)[C@@H](O)CS(C)(=O)=O | 3 |